**Enthalpies of homolysis, computed (isolated molecules, 298.15 K, machine-learned potential, ±2 kJ/mol)**

Oc1ncccc1C(F)(F)F

bond  radicals formed                              enthalpy of homolysis (kJ/mol)
C-F   Oc1ncccc1[C](F)F + fluorine atom, [F]        499.8
C-H   Oc1nc[c]cc1C(F)(F)F + hydrogen atom, [H]     482.7
C-O   hydroxyl radical, [OH] + FC(F)(F)c1[c]nccc1  479.8
C-H   Oc1ncc[c]c1C(F)(F)F + hydrogen atom, [H]     477.7
C-C   Oc1[c]cccn1 + F[C](F)F                       461.0
C-H   Oc1n[c]ccc1C(F)(F)F + hydrogen atom, [H]     456.1
O-H   [O]c1ncccc1C(F)(F)F + hydrogen atom, [H]     413.9

Sc1cccnc1S

bond  radicals formed                       enthalpy of homolysis (kJ/mol)
C-H   Sc1c[c]cnc1S + hydrogen atom, [H]     476.8
C-H   Sc1[c]ccnc1S + hydrogen atom, [H]     472.6
C-H   Sc1cc[c]nc1S + hydrogen atom, [H]     453.1
C-S   sulfanyl radical, [SH] + Sc1[c]cccn1  371.4
C-S   Sc1[c]nccc1 + sulfanyl radical, [SH]  356.9
S-H   [S]c1ncccc1S + hydrogen atom, [H]     350.6
S-H   [S]c1cccnc1S + hydrogen atom, [H]     334.1

Sc1ncccc1-c1ccccc1

bond  radicals formed                               enthalpy of homolysis (kJ/mol)
C-C   Sc1[c]cccn1 + phenyl radical, [c]1ccccc1      493.5
C-H   Sc1nc[c]cc1-c1ccccc1 + hydrogen atom, [H]     476.5
C-H   Sc1ncccc1-c1cc[c]cc1 + hydrogen atom, [H]     472.5
C-H   Sc1ncccc1-c1c[c]ccc1 + hydrogen atom, [H]     471.7
C-H   Sc1ncc[c]c1-c1ccccc1 + hydrogen atom, [H]     471.0
C-H   Sc1ncccc1-c1[c]cccc1 + hydrogen atom, [H]     470.0
C-H   Sc1n[c]ccc1-c1ccccc1 + hydrogen atom, [H]     451.6
S-H   [S]c1ncccc1-c1ccccc1 + hydrogen atom, [H]     364.0
C-S   sulfanyl radical, [SH] + [c]1ncccc1-c1ccccc1  349.6

Sc1ncccc1Cc1ccccc1

bond  radicals formed                               enthalpy of homolysis (kJ/mol)
C-H   Sc1nc[c]cc1Cc1ccccc1 + hydrogen atom, [H]     476.0
C-H   Sc1ncccc1Cc1cc[c]cc1 + hydrogen atom, [H]     472.6
C-H   Sc1ncc[c]c1Cc1ccccc1 + hydrogen atom, [H]     472.2
C-H   Sc1ncccc1Cc1[c]cccc1 + hydrogen atom, [H]     472.1
C-H   Sc1ncccc1Cc1c[c]ccc1 + hydrogen atom, [H]     471.3
C-H   Sc1n[c]ccc1Cc1ccccc1 + hydrogen atom, [H]     453.0
C-C   Sc1[c]cccn1 + benzyl radical, [CH2]c1ccccc1   388.2
C-C   [CH2]c1cccnc1S + phenyl radical, [c]1ccccc1   381.5
S-H   [S]c1ncccc1Cc1ccccc1 + hydrogen atom, [H]     363.5
C-S   sulfanyl radical, [SH] + [c]1ncccc1Cc1ccccc1  358.2
C-H   Sc1ncccc1[CH]c1ccccc1 + hydrogen atom, [H]    350.2

c1ccc(Cc2cccnc2C2CC2)cc1

bond  radicals formed                                    enthalpy of homolysis (kJ/mol)
C-H   [c]1cnc(C2CC2)c(Cc2ccccc2)c1 + hydrogen atom, [H]  474.9
C-H   [c]1ccc(Cc2cccnc2C2CC2)cc1 + hydrogen atom, [H]    472.4
C-H   [c]1ccccc1Cc1cccnc1C1CC1 + hydrogen atom, [H]      472.4
C-H   [c]1cccc(Cc2cccnc2C2CC2)c1 + hydrogen atom, [H]    470.5
C-H   [c]1ccnc(C2CC2)c1Cc1ccccc1 + hydrogen atom, [H]    467.7
C-C   [c]1ncccc1Cc1ccccc1 + [CH]1CC1                     460.0
C-H   [CH]1CC1c1ncccc1Cc1ccccc1 + hydrogen atom, [H]     454.9
C-H   [c]1ccc(Cc2ccccc2)c(C2CC2)n1 + hydrogen atom, [H]  447.8
C-H   c1ccc(Cc2cccnc2[C]2CC2)cc1 + hydrogen atom, [H]    418.5
C-C   phenyl radical, [c]1ccccc1 + [CH2]c1cccnc1C1CC1    383.4
C-C   benzyl radical, [CH2]c1ccccc1 + [c]1cccnc1C1CC1    379.5
C-H   [CH](c1ccccc1)c1cccnc1C1CC1 + hydrogen atom, [H]   353.0

Brc1cnc(-c2ccccc2)nc1

bond  radicals formed                               enthalpy of homolysis (kJ/mol)
C-C   Brc1cn[c]nc1 + phenyl radical, [c]1ccccc1     496.1
C-H   Brc1cnc(-c2[c]cccc2)nc1 + hydrogen atom, [H]  476.5
C-H   Brc1cnc(-c2cc[c]cc2)nc1 + hydrogen atom, [H]  472.0
C-H   Brc1cnc(-c2c[c]ccc2)nc1 + hydrogen atom, [H]  471.8
C-H   Brc1[c]nc(-c2ccccc2)nc1 + hydrogen atom, [H]  448.4
C-Br  bromine atom, [Br] + [c]1cnc(-c2ccccc2)nc1    345.8

Brc1cncnc1

bond  radicals formed                    enthalpy of homolysis (kJ/mol)
C-H   Brc1cn[c]nc1 + hydrogen atom, [H]  459.4
C-H   Brc1[c]ncnc1 + hydrogen atom, [H]  451.4
C-Br  bromine atom, [Br] + [c]1cncnc1    342.3

Brc1ncc(-c2ccccc2)cn1

bond  radicals formed                               enthalpy of homolysis (kJ/mol)
C-C   Brc1nc[c]cn1 + phenyl radical, [c]1ccccc1     504.4
C-H   Brc1ncc(-c2cc[c]cc2)cn1 + hydrogen atom, [H]  473.7
C-H   Brc1ncc(-c2c[c]ccc2)cn1 + hydrogen atom, [H]  472.8
C-H   Brc1ncc(-c2[c]cccc2)cn1 + hydrogen atom, [H]  472.0
C-H   Brc1n[c]c(-c2ccccc2)cn1 + hydrogen atom, [H]  447.8
C-Br  bromine atom, [Br] + [c]1ncc(-c2ccccc2)cn1    326.8